## Enthalpies of homolysis of CC(=O)Nc1nccc(F)n1 (calculated, gas phase, 298.15 K, machine-learned potential, ±0.5 kcal/mol)

bond: radicals formed; enthalpy of homolysis (kcal/mol)
- C-F: CC(=O)Nc1n[c]ccn1 + [F] (fluorine atom); 126.5
- C-H: CC(=O)Nc1nc[c]c(F)n1 + [H] (hydrogen atom); 117.9
- C-N: CC([NH])=O + Fc1ccn[c]n1; 113.7
- C-H: CC(=O)Nc1n[c]cc(F)n1 + [H] (hydrogen atom); 108.3
- N-H: CC(=O)[N]c1nccc(F)n1 + [H] (hydrogen atom); 107.9
- C-H: [CH2]C(=O)Nc1nccc(F)n1 + [H] (hydrogen atom); 98.1
- C-N: C[C]=O (acetyl radical) + [NH]c1nccc(F)n1; 92.3
- C-C: [CH3] (methyl radical) + O=[C]Nc1nccc(F)n1; 89.1